## Calculated proton affinities of CCC1COC(C(N)=O)C1 (isolated molecules, 298.15 K, ±0.5 kcal/mol)

ion formed: atom, proton affinity (kcal/mol)
- CCC1COC(C(N)=[OH+])C1: O, 214.5